**Acidities of N#Cc1ccc2cc[nH]c2c1 (calculated, isolated molecules, 298.15 K, ±2 kJ/mol)**

ion formed: atom; deprotonation enthalpy (kJ/mol)
- N#Cc1ccc2cc[n-]c2c1: N; 1407